## Computed conformers (isolated molecules, atoms numbered as in the SMILES, hydrogens last, ±0.1 kcal/mol)

### C=C[C@@H](S/C=C\P(C)C)S(C)(=O)=O

conformer: shape | ΔE (kcal/mol)
1: C1-C2-C3-S4 9°; C2-C3-S4-C5 68°; C3-S4-C5-C6 145°; C5-C6-P7-C8 78°; C2-C3-S10-C11 -176° | 0.00
2: C1-C2-C3-S4 122°; C2-C3-S4-C5 67°; C3-S4-C5-C6 143°; C5-C6-P7-C8 77°; C2-C3-S10-C11 -170° | 0.22
3: C1-C2-C3-S4 144°; C2-C3-S4-C5 -163°; C3-S4-C5-C6 176°; C5-C6-P7-C8 -130°; C2-C3-S10-C11 -58° | 0.39
4: C1-C2-C3-S4 123°; C2-C3-S4-C5 -158°; C3-S4-C5-C6 147°; C5-C6-P7-C8 79°; C2-C3-S10-C11 65° | 1.02

### C=C[C@@H](S/C=C/P(C)C)c1ccc(C#N)cc1

1: C1-C2-C3-S4 115°; C2-C3-S4-C5 -63°; C3-S4-C5-C6 -158°; C5-C6-P7-C8 127°; C2-C3-C10-C11 120° | 0.00
2: C1-C2-C3-S4 116°; C2-C3-S4-C5 -62°; C3-S4-C5-C6 -164°; C5-C6-P7-C8 -136°; C2-C3-C10-C11 117° | 0.02
3: C1-C2-C3-S4 113°; C2-C3-S4-C5 177°; C3-S4-C5-C6 165°; C5-C6-P7-C8 137°; C2-C3-C10-C11 115° | 0.53
4: C1-C2-C3-S4 118°; C2-C3-S4-C5 72°; C3-S4-C5-C6 -158°; C5-C6-P7-C8 -138°; C2-C3-C10-C11 -179° | 0.99

### C=C[C@@H](S/C=C\P(C)C)c1ccc(C#N)cc1

1: C1-C2-C3-S4 110°; C2-C3-S4-C5 173°; C3-S4-C5-C6 -134°; C5-C6-P7-C8 -76°; C2-C3-C10-C11 -79° | 0.00
2: C1-C2-C3-S4 117°; C2-C3-S4-C5 -61°; C3-S4-C5-C6 172°; C5-C6-P7-C8 179°; C2-C3-C10-C11 -61° | 0.58
3: C1-C2-C3-S4 -2°; C2-C3-S4-C5 179°; C3-S4-C5-C6 -129°; C5-C6-P7-C8 -178°; C2-C3-C10-C11 -66° | 0.88
4: C1-C2-C3-S4 2°; C2-C3-S4-C5 72°; C3-S4-C5-C6 166°; C5-C6-P7-C8 -178°; C2-C3-C10-C11 156° | 1.21

### C=C[C@@H](S/C=C/P(C)C)c1ccc(C)cc1

1: C1-C2-C3-S4 113°; C2-C3-S4-C5 -60°; C3-S4-C5-C6 -159°; C5-C6-P7-C8 -134°; C2-C3-C10-C11 -57° | 0.00
2: C1-C2-C3-S4 114°; C2-C3-S4-C5 -62°; C3-S4-C5-C6 -167°; C5-C6-P7-C8 -135°; C2-C3-C10-C11 119° | 0.00
3: C1-C2-C3-S4 114°; C2-C3-S4-C5 -62°; C3-S4-C5-C6 170°; C5-C6-P7-C8 132°; C2-C3-C10-C11 -60° | 0.19
4: C1-C2-C3-S4 110°; C2-C3-S4-C5 175°; C3-S4-C5-C6 169°; C5-C6-P7-C8 -126°; C2-C3-C10-C11 115° | 0.55
5: C1-C2-C3-S4 111°; C2-C3-S4-C5 175°; C3-S4-C5-C6 -165°; C5-C6-P7-C8 129°; C2-C3-C10-C11 115° | 0.66